Computed forces (±0.009 eV/Å), one bond to hydrogen stretched or pressed. Atoms in the order of the SMILES, hydrogens last

molecule                          bond     relaxed length (Å)  length (Å)  force on H, away from its neighbour (eV/Å)  energy above the relaxed shape (eV)
C=CO[C@H](/C=C\C(=O)OC)Cc1ccccc1  C4–H21   1.092               1.005       3.654                                       0.146
FC(F)(F)c1ccc(/C=C\C=N\CCl)cc1    C11–H21  1.088               1.001       3.732                                       0.148
CCC(=O)/C=C(/O)[N+](=O)[O-]       C1–H11   1.088               0.957       6.490                                       0.375